Computed isomers of C11H7F3N2OS (gas phase, 298.15 K, ±3 kJ/mol):

isomer: enthalpy above the lowest of these (kJ/mol)
FC(F)(F)Oc1cncnc1Sc1ccccc1: 0
FC(F)(F)Oc1ccccc1/N=N/c1cccs1: 119